Calculated positions (Å), a relaxed molecule. Atoms in the order of the SMILES, hydrogens last

C=C[C@H](OC(=O)CC1CC1)C(N)=O

Bonds of each atom but hydrogen, with their lengths:
C1: C2 1.330, H14 1.082, H15 1.080
C2: C1 1.330, C3 1.488, H16 1.081
C3: C2 1.488, O4 1.452, C11 1.534, H17 1.090
O4: C3 1.452, C5 1.342
C5: O4 1.342, O6 1.208, C7 1.503
O6: C5 1.208
C7: C5 1.503, C8 1.510, H18 1.090, H19 1.089
C8: C7 1.510, C9 1.501, C10 1.499, H20 1.080
C9: C8 1.501, C10 1.505, H21 1.080, H22 1.079
C10: C8 1.499, C9 1.505, H23 1.080, H24 1.079
C11: C3 1.534, N12 1.352, O13 1.216
N12: C11 1.352, H25 1.006, H26 1.003
O13: C11 1.216

Angles: C1–C2–C3 122°, C2–C3–O4 107°, C2–C3–C11 112°, O4–C3–C11 108°, C3–O4–C5 117°, O4–C5–O6 124°, O4–C5–C7 111°, O6–C5–C7 125°, C5–C7–C8 111°, C7–C8–C9 119°, C7–C8–C10 119°, C9–C8–C10 60°, C8–C9–C10 60°, C8–C10–C9 60°, C3–C11–N12 114°, C3–C11–O13 122°, N12–C11–O13 124°

Positions:
C1 -0.794 0.555 -3.321
C2 -0.598 1.374 -2.291
C3 0.537 1.196 -1.345
O4 -0.030 0.847 -0.055
C5 0.701 0.042 0.732
O6 1.830 -0.305 0.477
C7 -0.086 -0.389 1.938
C8 -1.197 -1.330 1.538
C9 -0.854 -2.762 1.246
C10 -1.615 -2.406 2.495
C11 1.350 2.486 -1.177
N12 2.557 2.303 -0.595
O13 0.929 3.565 -1.547
H14 -0.129 -0.277 -3.513
H15 -1.618 0.700 -4.004
H16 -1.248 2.218 -2.107
H17 1.189 0.382 -1.661
H18 -0.493 0.495 2.430
H19 0.606 -0.886 2.617
H20 -1.974 -0.884 0.934
H21 0.180 -3.055 1.355
H22 -1.388 -3.260 0.452
H23 -1.088 -2.468 3.436
H24 -2.662 -2.663 2.542
H25 2.797 1.405 -0.209
H26 3.097 3.117 -0.367